Computed conformers (isolated molecules, atoms numbered as in the SMILES, hydrogens last, from a machine-learned potential, ±0.4 kJ/mol)

C=C[C@H](CN)N/C=C\c1cccs1:

conformer: shape | ΔE (kJ/mol)
1: C1-C2-C3-C4 -114°; C2-C3-C4-N5 -176°; C3-C4-N5-H20 -75°; C2-C3-N6-C7 -64°; C3-N6-C7-C8 -161°; hydrogen bond N6-H···N5 2.26 Å | 0.0
2: C1-C2-C3-C4 -120°; C2-C3-C4-N5 177°; C3-C4-N5-H20 -69°; C2-C3-N6-C7 -71°; C3-N6-C7-C8 162° | 5.4
3: C1-C2-C3-C4 -109°; C2-C3-C4-N5 67°; C3-C4-N5-H20 -65°; C2-C3-N6-C7 -62°; C3-N6-C7-C8 -162° | 6.3
4: C1-C2-C3-C4 -6°; C2-C3-C4-N5 -179°; C3-C4-N5-H20 -166°; C2-C3-N6-C7 66°; C3-N6-C7-C8 149° | 6.8
5: C1-C2-C3-C4 139°; C2-C3-C4-N5 -70°; C3-C4-N5-H20 -80°; C2-C3-N6-C7 -169°; C3-N6-C7-C8 -148° | 8.8

CC(C)(C)[N@]1C[C@H]1C1CC1:

1: C1-C2-N5-C6 159°; C6-C7-C8-C9 49° | 0.0
2: C1-C2-N5-C6 -91°; C6-C7-C8-C9 176° | 5.6
3: C1-C2-N5-C6 164°; C6-C7-C8-C9 -113° | 5.7
4: C1-C2-N5-C6 31°; C6-C7-C8-C9 14° | 7.4